Enthalpies of isomers, calculated (isolated molecules, 298.15 K)

C12H17N5 (±0.7 kcal/mol)

isomer: enthalpy above the lowest of these (kcal/mol)
CC(C)c1ccnc(CCCc2nnn[nH]2)c1: 0.0
C[C@H](c1ccccn1)c1nnn(C)c1N(C)C: 16.6
C(=N\c1cc2c(nn1)NCC2)/[C@H]1CCCCN1: 17.2
c1cc(/N=N/[C@H]2CC[C@@H]3CCNC[C@@H]32)ncn1: 20.5
CN(c1nccnn1)C1(C#N)CCCCCC1: 24.6
C(=N\c1ccnnc1)/[C@]12CCC[C@H]1CNCN2: 29.6
c1cc2c(nn1)[C@H](/N=N/[C@@H]1CCCN1)CCC2: 36.0

C10H18OS (±0.2 kcal/mol)

CSCO[C@H]1C[C@@H]2CCC[C@@H]2C1: 0.0
CSCO[C@@H]1C[C@@H]2CCC[C@@H]2C1: 0.7
CSCOC1C[C@H]2CCC[C@@H]2C1: 8.7

C14H17F3N2O4S (±1 kcal/mol)

NS(=O)(=O)c1ccccc1OC(=O)[C@H]1CCCN(C(F)(F)F)CC1: 0.0
CC(=O)c1cnccc1S(=O)(=O)[C@]1(N)CCC[C@@H](OC(F)(F)F)C1: 5.6